**Isomers, calculated (gas phase, 298.15 K, ±0.014 eV)**

C11H23N3O4:

| isomer | ΔH relative to the lowest isomer listed (eV) |
| --- | --- |
| CO/C(=N/O)[C@@H]1CC[C@@]1(O[C@@H](C)N(C)C)[C@@H](N)O | 0.032 |
| CO/C(=N/O)[C@@H]1CC[C@]1(O[C@H](C)N(C)C)[C@H](N)O | 0.112 |
| CO/C(=N/O)[C@@H]1CC[C@]1(O[C@H](C)N(C)C)[C@@H](N)O | 0.000 |
| CO/C(=N\O)[C@@H]1CC[C@@]1(O[C@@H](C)N(C)C)[C@@H](N)O | 0.247 |

C18H29F3N2:

| isomer | ΔH relative to the lowest isomer listed (eV) |
| --- | --- |
| C[C@@H]1CCCN(C[C@@H](C#N)C[C@@H]2CC[C@@H](F)[C@H](F)[C@H]2[C@H](C)F)C1 | 0.000 |
| C[C@@H]1CCCN(C[C@@H](C#N)C[C@@H]2CC[C@H](F)[C@H](F)[C@@H]2[C@H](C)F)C1 | 0.069 |

C11H13N7O3S:

| isomer | ΔH relative to the lowest isomer listed (eV) |
| --- | --- |
| COc1nc(/N=N\c2nsc(C(N)=O)n2)nc(O)c1C(C)C | 0.191 |
| COc1nc(/N=N/c2nsc(C(N)=O)n2)nc(O)c1C(C)C | 0.000 |

C6H12N2OS:

| isomer | ΔH relative to the lowest isomer listed (eV) |
| --- | --- |
| CC(=O)NN1CC[C@@H](S)C1 | 0.582 |
| C=C(C)CNC(=O)[C@@H](N)S | 0.000 |
| C=C[C@@H](N)C(=O)NCSC | 0.201 |
| C=C(C)[C@@H](N)C(=O)NCS | 0.015 |
| N[C@@H](C(=O)NCS)C1CC1 | 0.359 |
| C=CCNC(=O)[C@@H](N)SC | 0.195 |
| CC(=O)N[C@@H]1CCN(S)C1 | 0.038 |
| N[C@@H](S)C(=O)NCC1CC1 | 0.398 |